Calculated positions (Å), relaxed positions (Å), forces (kJ/mol/Å, ±0.9) and work on the way back, half of force times distance (kJ/mol), distorted molecules. Atoms in the order of the SMILES, hydrogens last

CC(C)(C)C[C@@H](Cl)CC=O:

atom x y z x0 y0 z0 Fx Fy Fz work
C1 2.154 -0.091 0.276 2.245 -0.167 0.267 392.9 21.8 107.4 16.6
C2 0.925 -0.741 -0.023 0.889 -0.818 0.007 -237.7 -156.8 490.1 17.7
C3 0.358 -1.364 1.498 0.308 -1.329 1.325 111.6 -160.0 -315.5 21.7
C4 1.167 -1.865 -0.951 1.085 -2.006 -0.936 -571.8 -269.2 240.3 44.2
C5 -0.177 0.168 -0.504 -0.100 0.138 -0.677 39.6 -713.6 -357.2 43.1
C6 -0.542 1.364 0.013 -0.432 1.443 0.037 -116.2 696.5 447.5 26.5
Cl7 0.621 2.663 -0.503 0.788 2.715 -0.346 75.4 28.5 -1.6 6.9
C8 -1.907 1.993 -0.489 -1.790 1.987 -0.370 322.5 -30.2 887.9 71.8
C9 -2.849 1.087 0.216 -2.940 1.209 0.208 -516.1 735.0 -472.5 70.2
O10 -2.660 0.280 0.984 -2.823 0.299 0.992 63.7 -457.5 391.3 -8.0
H11 2.233 0.824 0.875 2.171 0.651 0.982 -35.4 -71.3 35.0 9.1
H12 2.762 0.124 -0.537 2.675 0.233 -0.652 18.9 151.6 -281.4 23.6
H13 2.952 -0.859 0.462 2.936 -0.907 0.674 -82.1 15.5 173.6 18.7
H14 1.221 -2.207 1.873 0.981 -2.064 1.768 -274.8 238.6 -73.1 53.9
H15 -0.697 -1.748 1.194 -0.663 -1.799 1.170 185.0 -1.6 101.2 2.0
H16 0.209 -0.481 2.097 0.175 -0.526 2.050 28.7 -11.5 71.6 -1.9
H17 0.131 -2.556 -1.056 0.135 -2.502 -1.142 224.3 223.6 -74.9 9.7
H18 1.724 -2.655 -0.601 1.759 -2.739 -0.492 176.5 -129.8 165.7 17.6
H19 1.679 -1.535 -1.725 1.515 -1.683 -1.886 138.5 128.7 -440.2 14.6
H20 -1.036 -0.633 -0.629 -1.040 -0.410 -0.796 108.5 200.1 -4.8 22.5
H21 0.275 0.373 -1.460 0.258 0.383 -1.681 -72.1 18.5 -124.3 14.4
H22 -0.502 1.516 1.245 -0.396 1.324 1.116 -28.1 -75.6 -308.9 25.7
H23 -1.895 3.034 0.178 -1.909 3.023 -0.041 -65.9 -228.5 -235.9 27.5
H24 -2.039 1.983 -1.450 -1.890 2.005 -1.459 -60.7 61.1 -519.5 -1.5
H25 -4.015 1.688 -0.093 -3.941 1.538 -0.122 175.0 -213.9 98.3 21.1

Sum of the work: 567.7 kJ/mol. Energy above the relaxed shape: 584.8 kJ/mol

CN(COc1ccccc1)C(=O)COC(F)(F)F:

atom x y z x0 y0 z0 Fx Fy Fz work
C1 -0.626 -1.116 1.487 -0.644 -1.070 1.548 -112.6 558.9 232.7 21.0
N2 -0.196 -1.180 0.186 -0.191 -1.182 0.169 238.2 -69.8 -262.2 2.9
C3 -1.207 -1.350 -0.805 -1.232 -1.322 -0.825 37.2 118.5 -31.2 1.5
O4 -2.069 -0.257 -0.834 -2.128 -0.236 -0.801 -119.1 9.4 15.5 3.9
C5 -1.682 0.962 -1.296 -1.685 0.985 -1.247 -16.2 11.9 105.6 2.7
C6 -2.496 2.014 -0.981 -2.558 2.047 -1.019 -260.6 172.3 18.0 10.6
C7 -2.222 3.337 -1.459 -2.219 3.322 -1.446 -218.9 -17.2 154.8 0.8
C8 -1.061 3.599 -2.072 -1.010 3.547 -2.099 249.7 -187.0 -88.6 12.4
C9 -0.158 2.498 -2.279 -0.149 2.481 -2.320 103.4 213.3 -139.3 1.5
C10 -0.481 1.230 -1.909 -0.474 1.192 -1.897 -69.8 84.8 12.1 -1.8
C11 1.121 -1.303 -0.243 1.109 -1.266 -0.214 44.2 33.8 123.9 2.2
O12 1.479 -1.378 -1.408 1.468 -1.357 -1.377 -38.1 0.5 64.2 1.2
C13 2.238 -1.266 0.907 2.164 -1.204 0.879 -406.3 97.1 -98.8 19.4
O14 1.957 -2.334 1.781 1.934 -2.289 1.791 82.4 57.0 144.0 1.1
C15 2.627 -2.192 2.965 2.664 -2.239 2.913 190.5 -315.3 -88.1 13.2
F16 2.394 -1.149 3.689 2.388 -1.152 3.647 -61.1 91.8 12.5 -0.2
F17 2.356 -3.302 3.680 2.388 -3.306 3.635 4.8 96.6 -35.6 0.7
F18 4.005 -2.209 2.730 3.976 -2.212 2.671 -160.9 22.2 24.8 1.6
H19 -1.601 -0.478 1.495 -1.572 -0.505 1.545 142.4 -121.0 2.0 3.7
H20 0.039 -0.509 2.185 0.077 -0.531 2.152 -48.5 -66.9 -109.7 1.6
H21 -0.783 -1.982 1.963 -0.814 -2.050 1.990 -67.5 -337.0 140.7 14.4
H22 -0.704 -1.443 -1.731 -0.760 -1.453 -1.794 37.6 -43.7 -94.7 2.1
H23 -1.831 -2.179 -0.594 -1.853 -2.183 -0.585 -55.4 -84.8 23.0 0.9
H24 -3.483 1.882 -0.429 -3.492 1.853 -0.512 149.3 -15.4 -75.8 2.7
H25 -2.948 4.180 -1.274 -2.901 4.141 -1.269 74.4 -118.9 -7.0 4.0
H26 -0.741 4.548 -2.398 -0.745 4.540 -2.431 -0.1 97.6 -28.0 0.1
H27 0.828 2.683 -2.849 0.793 2.641 -2.826 -161.3 -29.4 114.3 4.8
H28 0.193 0.479 -2.016 0.218 0.383 -2.079 184.5 -197.4 -59.7 13.7
H29 3.093 -1.304 0.355 3.129 -1.322 0.397 258.2 -69.7 -91.2 3.4
H30 2.168 -0.303 1.404 2.120 -0.252 1.409 -0.4 8.0 21.9 0.3

Sum of the work: 146.3 kJ/mol. Energy above the relaxed shape: 147.3 kJ/mol